# Enthalpies of homolysis of COS(=O)(=O)OCCO, computed (gas phase, 298.15 K, from a machine-learned potential, ±2 kJ/mol)

bond	radicals formed	enthalpy of homolysis (kJ/mol)
O-H	COS(=O)(=O)OCC[O] + [H]	446.4
C-H	[CH2]OS(=O)(=O)OCCO + [H]	429.7
C-H	COS(=O)(=O)O[CH]CO + [H]	423.3
C-O	[CH2]COS(=O)(=O)OC + [OH]	402.4
C-H	COS(=O)(=O)OC[CH]O + [H]	384.0
C-O	COS([O])(=O)=O + [CH2]CO	379.5
C-C	[CH2]OS(=O)(=O)OC + [CH2]O	374.5
C-O	[CH3] + [O]S(=O)(=O)OCCO	368.5
O-S	CO[S](=O)=O + [O]CCO	355.7
O-S	C[O] + O=[S](=O)OCCO	355.0